## Conformers (computed, isolated molecules, atoms numbered as in the SMILES, hydrogens last, ±0.1 kcal/mol)

### O/N=C\c1ccc(N[C@@]2(Cl)CCOC2)nn1

conformer: shape | energy above the lowest (kcal/mol)
- 1: H17-O1-N2-C3 179°; N2-C3-C4-C5 5°; C6-C7-N8-C9 17°; C7-N8-C9-Cl10 57° | 0.00
- 2: H17-O1-N2-C3 180°; N2-C3-C4-C5 3°; C6-C7-N8-C9 -160°; C7-N8-C9-Cl10 64° | 0.20
- 3: H17-O1-N2-C3 -180°; N2-C3-C4-C5 1°; C6-C7-N8-C9 11°; C7-N8-C9-Cl10 62° | 0.57
- 4: H17-O1-N2-C3 -180°; N2-C3-C4-C5 -3°; C6-C7-N8-C9 -15°; C7-N8-C9-Cl10 -57° | 0.71

### C[Si](C)(C)N1CC[C@@]2(Nc3ccc[nH]3)[C@@H](OC(F)(F)F)OC[C@@H]12

- 1: C1-Si2-N5-C6 45°; C7-C8-N9-C10 67°; C8-N9-C10-C11 94°; C8-C15-O16-C17 -151°; C15-O16-C17-F18 -174° | 0.00
- 2: C1-Si2-N5-C6 40°; C7-C8-N9-C10 -146°; C8-N9-C10-C11 127°; C8-C15-O16-C17 -154°; C15-O16-C17-F18 65°; hydrogen bond N14-H···O21 2.11 Å | 0.03
- 3: C1-Si2-N5-C6 47°; C7-C8-N9-C10 -146°; C8-N9-C10-C11 125°; C8-C15-O16-C17 -158°; C15-O16-C17-F18 -180°; hydrogen bond N14-H···O21 2.14 Å | 0.05
- 4: C1-Si2-N5-C6 44°; C7-C8-N9-C10 60°; C8-N9-C10-C11 13°; C8-C15-O16-C17 -180°; C15-O16-C17-F18 164° | 0.24
- 5: C1-Si2-N5-C6 -77°; C7-C8-N9-C10 37°; C8-N9-C10-C11 -125°; C8-C15-O16-C17 -147°; C15-O16-C17-F18 -57° | 1.44

### C[Si](C)(C)N1CC[C@@]2(Nc3ccc[nH]3)[C@@H](OC(F)(F)F)OC[C@H]12

- 1: C1-Si2-N5-C6 52°; C7-C8-N9-C10 69°; C8-N9-C10-C11 -80°; C8-C15-O16-C17 -159°; C15-O16-C17-F18 63° | 0.00
- 2: C1-Si2-N5-C6 51°; C7-C8-N9-C10 67°; C8-N9-C10-C11 6°; C8-C15-O16-C17 -155°; C15-O16-C17-F18 -176° | 0.52
- 3: C1-Si2-N5-C6 49°; C7-C8-N9-C10 68°; C8-N9-C10-C11 5°; C8-C15-O16-C17 -155°; C15-O16-C17-F18 -176° | 0.52

### C[Si](C)(C)N1CC[C@@]2(Nc3ccc[nH]3)[C@H](OC(F)(F)F)OC[C@@H]12

- 1: C1-Si2-N5-C6 70°; C7-C8-N9-C10 60°; C8-N9-C10-C11 67°; C8-C15-O16-C17 177°; C15-O16-C17-F18 -48° | 0.00
- 2: C1-Si2-N5-C6 74°; C7-C8-N9-C10 -58°; C8-N9-C10-C11 -80°; C8-C15-O16-C17 157°; C15-O16-C17-F18 -61° | 0.35
- 3: C1-Si2-N5-C6 -78°; C7-C8-N9-C10 56°; C8-N9-C10-C11 63°; C8-C15-O16-C17 -179°; C15-O16-C17-F18 77° | 1.19

### C[Si](C)(C)N1CC[C@@]2(Nc3ccc[nH]3)[C@H](OC(F)(F)F)OC[C@H]12

- 1: C1-Si2-N5-C6 -71°; C7-C8-N9-C10 41°; C8-N9-C10-C11 -107°; C8-C15-O16-C17 157°; C15-O16-C17-F18 179°; hydrogen bond N14-H···O16 2.15 Å | 0.00
- 2: C1-Si2-N5-C6 168°; C7-C8-N9-C10 -13°; C8-N9-C10-C11 105°; C8-C15-O16-C17 97°; C15-O16-C17-F18 -54°; hydrogen bond N9-H···O16 2.09 Å | 1.78
- 3: C1-Si2-N5-C6 170°; C7-C8-N9-C10 42°; C8-N9-C10-C11 74°; C8-C15-O16-C17 153°; C15-O16-C17-F18 -64° | 4.50
- 4: C1-Si2-N5-C6 166°; C7-C8-N9-C10 -65°; C8-N9-C10-C11 -108°; C8-C15-O16-C17 157°; C15-O16-C17-F18 177° | 5.44

### C/N=C/S

conformer: shape; energy above the lowest (kcal/mol)
- 1: N2-C3-S4-H9 0°; 0.00
- 2: N2-C3-S4-H9 180°; 0.85

9
C/N=C/S conformer 1, 0.00 kcal/mol
C 0.642 -1.194 0.268
N 0.094 0.130 0.502
C -0.473 0.690 -0.479
S -1.192 2.285 -0.399
H 0.466 -1.559 -0.748
H 0.199 -1.890 0.978
H 1.714 -1.171 0.457
H -0.568 0.235 -1.469
H -0.883 2.474 0.890

9
C/N=C/S conformer 2, 0.85 kcal/mol
C -0.743 -0.840 -0.971
N -0.026 0.388 -0.687
C 0.426 0.526 0.483
S 1.306 1.983 0.915
H -1.760 -0.594 -1.273
H -0.780 -1.524 -0.116
H -0.265 -1.343 -1.809
H 0.308 -0.216 1.278
H 1.535 1.620 2.180